Calculated conformers (isolated molecules, atoms numbered as in the SMILES, hydrogens last, ±0.004 eV)

**C#CCOc1cccc(C#N)c1**

conformer: shape | ΔE (eV)
1: C2-C3-O4-C5 -72°; C3-O4-C5-C6 -179° | 0.000
2: C2-C3-O4-C5 74°; C3-O4-C5-C6 -5° | 0.014
3: C2-C3-O4-C5 -180°; C3-O4-C5-C6 180° | 0.038
4: C2-C3-O4-C5 -180°; C3-O4-C5-C6 -1° | 0.054

**Cc1cccc(C(=O)NCC2CC2)c1**

1: C5-C6-C7-O8 157°; C6-C7-N9-C10 -174°; C7-N9-C10-C11 91°; N9-C10-C11-C12 -149° | 0.000
2: C5-C6-C7-O8 159°; C6-C7-N9-C10 -173°; C7-N9-C10-C11 80°; N9-C10-C11-C12 82° | 0.001
3: C5-C6-C7-O8 158°; C6-C7-N9-C10 -175°; C7-N9-C10-C11 -171°; N9-C10-C11-C12 -80° | 0.002
4: C5-C6-C7-O8 156°; C6-C7-N9-C10 179°; C7-N9-C10-C11 -93°; N9-C10-C11-C12 150° | 0.005
5: C5-C6-C7-O8 24°; C6-C7-N9-C10 -175°; C7-N9-C10-C11 103°; N9-C10-C11-C12 152° | 0.026

**FC(F)(F)[C@@H]1CCC[C@H]2CCCC[C@H]2N1**

1: F1-C2-C5-C6 171°; C8 on C9 equatorial; N15 on C14 axial | 0.000
2: F1-C2-C5-C6 -54°; C8 on C9 axial; N15 on C14 equatorial | 0.063
3: F1-C2-C5-C6 62° | 0.203
4: F1-C2-C5-C6 66° | 0.246
5: F1-C2-C5-C6 56° | 0.289

**C=Cc1cccnc1OO**

1: C1-C2-C3-C4 -179°; N7-C8-O9-O10 0°; C8-O9-O10-H17 0°; hydrogen bond O10-H···N7 1.79 Å | 0.000
2: C1-C2-C3-C4 24°; N7-C8-O9-O10 2°; C8-O9-O10-H17 -2°; hydrogen bond O10-H···N7 1.80 Å | 0.018